**Bonds broken and formed (computed, isolated molecules, 298.15 K, bond dissociation enthalpies in kcal/mol, from a machine-learned potential, ±0.5 kcal/mol)**

O=NOC=CCO + C -> CON=O + C=CCO
Broken: O-C in O=NOC=CCO 72.2, C-H in C 104.7
Formed: O-C in CON=O 57.7, C-H in C=CCO 111.2
ΔH = 176.9 - 168.9 = 8.0 kcal/mol

O=P(O)(O)C=CCF + CCl -> CCF + O=P(O)(O)C=CCl
Broken: C-C in O=P(O)(O)C=CCF 102.8, C-Cl in CCl 83.6
Formed: C-C in CCF 92.8, C-Cl in O=P(O)(O)C=CCl 94.8
ΔH = 186.4 - 187.6 = -1.2 kcal/mol

O=[N+]([O-])C=CCC1CC1 + [H][H] -> C=CCC1CC1 + O=[NH+][O-]
Broken: C-N in O=[N+]([O-])C=CCC1CC1 73.0, H-H in [H][H] 104.1
Formed: C-H in C=CCC1CC1 111.1, N-H in O=[NH+][O-] 70.4
ΔH = 177.1 - 181.5 = -4.4 kcal/mol